## Electron affinities of radicals (computed, isolated molecules, 298.15 K, machine-learned potential, ±0.02 eV)

{"radical": "C1CC2[N]SCC2O1", "anion": "C1CC2[N-]SCC2O1", "electron_affinity_ev": 0.871}